Reaction energies, computed (gas phase, 298.15 K, ±3 kJ/mol):

reaction: type | ΔH (kJ/mol) | Gibbs energy of reaction (kJ/mol)
Cc1ncccc1C1CC1 + [H][H] (hydrogen) → CCCc1cccnc1C: opening of the three-membered ring with hydrogen | -150.2 | -117.9
Cc1ncccc1C1CC1 + ClCl (chlorine) → Cc1ncccc1C1(Cl)CC1 + Cl (hydrogen chloride): chlorination of a saturated carbon | -120.3 | -117.1
Cc1ncccc1C=O + C#N (hydrogen cyanide) → Cc1ncccc1C(O)C#N: addition of hydrogen cyanide to the carbonyl group | -42.0 | 3.1
Cc1ncccc1C=O + ClCl (chlorine) → Cc1nccc(Cl)c1C=O + Cl (hydrogen chloride): chlorination of the aromatic ring | -111.5 | -110.2
Cc1ncccc1CN + ClCl (chlorine) → Cc1nccc(Cl)c1CN + Cl (hydrogen chloride): chlorination of the aromatic ring | -123.3 | -120.9
Cc1ncccc1CN + ClCl (chlorine) → NCc1cccnc1CCl + Cl (hydrogen chloride): chlorination of a saturated carbon | -115.2 | -112.1
Cc1ncccc1Cc1ccccc1 + O[N+](=O)[O-] (nitric acid) → Cc1ncccc1Cc1ccccc1[N+](=O)[O-] + O (water): nitration of the aromatic ring with nitric acid | -118.0 | -110.4
Cc1ncccc1Cc1ccccc1 + ClCl (chlorine) → Cc1nccc(Cl)c1Cc1ccccc1 + Cl (hydrogen chloride): chlorination of the aromatic ring | -123.6 | -119.8
Cc1ncccc1O + ClCl (chlorine) → Oc1cccnc1CCl + Cl (hydrogen chloride): chlorination of a saturated carbon | -107.6 | -106.0
Cc1ncccc1O + O[N+](=O)[O-] (nitric acid) → Cc1ncc([N+](=O)[O-])cc1O + O (water): nitration of the aromatic ring with nitric acid | -119.9 | -115.2
Cc1ncccc1[N+](=O)[O-] + O[N+](=O)[O-] (nitric acid) → Cc1nc([N+](=O)[O-])ccc1[N+](=O)[O-] + O (water): nitration of the aromatic ring with nitric acid | -110.4 | -105.2
Cc1ncccc1[N+](=O)[O-] + ClCl (chlorine) → Cc1nc(Cl)ccc1[N+](=O)[O-] + Cl (hydrogen chloride): chlorination of the aromatic ring | -125.8 | -123.7